Bond dissociation enthalpies (calculated, isolated molecules, 298.15 K, some bonds left out, machine-learned potential, ±0.6 kcal/mol):

[N-]=[N+]=CC(=O)Cc1ccc(Cl)cc1:

bond: radicals formed; bond dissociation enthalpy (kcal/mol)
- C-C: [CH]=[N+]=[N-] + O=[C]Cc1ccc(Cl)cc1; 88.8
- C-C: [N-]=[N+]=C[C]=O + [CH2]c1ccc(Cl)cc1; 70.2
- C-C: [CH2]C(=O)C=[N+]=[N-] + Clc1cc[c]cc1; 97.4
- C-Cl: [N-]=[N+]=CC(=O)Cc1cc[c]cc1 + chlorine atom, [Cl]; 96.0
- C-H: [N-]=[N+]=[C]C(=O)Cc1ccc(Cl)cc1 + hydrogen atom, [H]; 104.1
- C-H: [N-]=[N+]=CC(=O)[CH]c1ccc(Cl)cc1 + hydrogen atom, [H]; 84.4
- C-H: [N-]=[N+]=CC(=O)Cc1[c]cc(Cl)cc1 + hydrogen atom, [H]; 112.9
- C-H: [N-]=[N+]=CC(=O)Cc1c[c]c(Cl)cc1 + hydrogen atom, [H]; 114.5

CC(CCl)CBr:

- C-C: methyl radical, [CH3] + ClC[CH]CBr; 87.2
- C-C: C[CH]CBr + [CH2]Cl; 84.6
- C-Cl: [CH2]C(C)CBr + chlorine atom, [Cl]; 85.5
- C-C: C[CH]CCl + [CH2]Br; 87.8
- C-Br: [CH2]C(C)CCl + bromine atom, [Br]; 71.8
- C-H: [CH2]C(CCl)CBr + hydrogen atom, [H]; 102.1
- C-H: C[C](CCl)CBr + hydrogen atom, [H]; 94.3
- C-H: CC([CH]Cl)CBr + hydrogen atom, [H]; 98.2
- C-H: CC([CH]Br)CCl + hydrogen atom, [H]; 99.7

O=[N+]([O-])c1ccc(C(F)(F)F)s1:

- C-C: O=[N+]([O-])c1cc[c]s1 + F[C](F)F; 111.1
- C-F: O=[N+]([O-])c1ccc([C](F)F)s1 + fluorine atom, [F]; 113.7
- C-H: O=[N+]([O-])c1[c]cc(C(F)(F)F)s1 + hydrogen atom, [H]; 119.1
- C-H: O=[N+]([O-])c1c[c]c(C(F)(F)F)s1 + hydrogen atom, [H]; 117.6
- C-N: O=[N+][O-] + FC(F)(F)c1cc[c]s1; 72.6

CP(C)C1CCCCC(C(=O)O)C1[N+](=O)[O-]:

- C-P: methyl radical, [CH3] + C[P]C1CCCCC(C(=O)O)C1[N+](=O)[O-]; 74.9
- C-P: C[P]C + O=C(O)C1CCCC[CH]C1[N+](=O)[O-]; 69.6
- C-C: CP(C)C1CCCC[CH]C1[N+](=O)[O-] + O=[C]O; 88.3
- C-O: CP(C)C1CCCCC([C]=O)C1[N+](=O)[O-] + hydroxyl radical, [OH]; 110.2
- C-H: [CH2]P(C)C1CCCCC(C(=O)O)C1[N+](=O)[O-] + hydrogen atom, [H]; 98.0
- C-H: CP(C)[C]1CCCCC(C(=O)O)C1[N+](=O)[O-] + hydrogen atom, [H]; 91.7
- C-H: CP(C)C1[CH]CCCC(C(=O)O)C1[N+](=O)[O-] + hydrogen atom, [H]; 96.0
- C-H: CP(C)C1C[CH]CCC(C(=O)O)C1[N+](=O)[O-] + hydrogen atom, [H]; 96.3
- C-H: CP(C)C1CC[CH]CC(C(=O)O)C1[N+](=O)[O-] + hydrogen atom, [H]; 97.8
- C-H: CP(C)C1CCC[CH]C(C(=O)O)C1[N+](=O)[O-] + hydrogen atom, [H]; 96.5
- C-H: CP(C)C1CCCC[C](C(=O)O)C1[N+](=O)[O-] + hydrogen atom, [H]; 90.0
- O-H: CP(C)C1CCCCC(C([O])=O)C1[N+](=O)[O-] + hydrogen atom, [H]; 110.5
- C-H: CP(C)C1CCCCC(C(=O)O)[C]1[N+](=O)[O-] + hydrogen atom, [H]; 88.9

CS(=O)(=O)N1CCC(Cc2ccccc2)CC1=O:

- C-S: methyl radical, [CH3] + O=C1CC(Cc2ccccc2)CCN1[S](=O)=O; 75.8
- N-S: C[S](=O)=O + O=C1CC(Cc2ccccc2)CC[N]1; 75.1
- C-C: CS(=O)(=O)N1CC[CH]CC1=O + benzyl radical, [CH2]c1ccccc1; 76.6
- C-C: [CH2]C1CCN(S(C)(=O)=O)C(=O)C1 + phenyl radical, [c]1ccccc1; 103.9
- C-H: [CH2]S(=O)(=O)N1CCC(Cc2ccccc2)CC1=O + hydrogen atom, [H]; 104.1
- C-H: CS(=O)(=O)N1[CH]CC(Cc2ccccc2)CC1=O + hydrogen atom, [H]; 94.0
- C-H: CS(=O)(=O)N1C[CH]C(Cc2ccccc2)CC1=O + hydrogen atom, [H]; 98.9
- C-H: CS(=O)(=O)N1CC[C](Cc2ccccc2)CC1=O + hydrogen atom, [H]; 95.3
- C-H: CS(=O)(=O)N1CCC([CH]c2ccccc2)CC1=O + hydrogen atom, [H]; 90.2
- C-H: CS(=O)(=O)N1CCC(Cc2[c]cccc2)CC1=O + hydrogen atom, [H]; 112.5
- C-H: CS(=O)(=O)N1CCC(Cc2c[c]ccc2)CC1=O + hydrogen atom, [H]; 112.7
- C-H: CS(=O)(=O)N1CCC(Cc2cc[c]cc2)CC1=O + hydrogen atom, [H]; 113.1
- C-H: CS(=O)(=O)N1CCC(Cc2ccccc2)[CH]C1=O + hydrogen atom, [H]; 93.0